Electron affinities of radicals (computed, isolated molecules, 298.15 K, machine-learned potential, ±0.5 kcal/mol):

radical: anion, electron affinity (kcal/mol)
[S]c1cc2cccc(S)c2[nH]1: [S-]c1cc2cccc(S)c2[nH]1, 58.4
[S]c1cccc2cc(S)[nH]c12: [S-]c1cccc2cc(S)[nH]c12, 58.7
SC1=Cc2cccc(S)c2[N]1: Sc1cc2cccc(S)c2[n-]1, 63.4
[S]c1cccc2cc(Br)[nH]c12: [S-]c1cccc2cc(Br)[nH]c12, 59.7
Sc1cccc2c1[N]C(Br)=C2: Sc1cccc2cc(Br)[n-]c12, 69.2
[S]c1cccc2cc(Cc3ccccc3)[nH]c12: [S-]c1cccc2cc(Cc3ccccc3)[nH]c12, 55.4
Sc1cccc2c1[N]C(Cc1ccccc1)=C2: Sc1cccc2cc(Cc3ccccc3)[n-]c12, 62.1
[S]c1cccc2cc(Cl)[nH]c12: [S-]c1cccc2cc(Cl)[nH]c12, 59.5
Sc1cccc2c1[N]C(Cl)=C2: Sc1cccc2cc(Cl)[n-]c12, 68.4
C1=C(C2CC2)[N]c2c1cccc2C1CC1: c1cc(C2CC2)c2[n-]c(C3CC3)cc2c1, 57.3
C1=C(C2CC2)[N]c2c1cccc2-c1ccccc1: c1ccc(-c2cccc3cc(C4CC4)[n-]c23)cc1, 59.8